**Reaction energies, computed (gas phase, 298.15 K, from a machine-learned potential, ±3 kJ/mol)**

| reaction | type | reaction enthalpy (kJ/mol) | ΔG (kJ/mol) |
| --- | --- | --- | --- |
| CS(=O)(=O)CC(=O)OO + CSC → CS(=O)(=O)CC(=O)O + CS(C)=O | oxidation of dimethyl sulfide by the hydroperoxide | -204.5 | -204.5 |
| CS(=O)(=O)CC(=O)OO + C → CCS(C)(=O)=O + O=COO | exchange of groups with methane | 20.5 | 11.5 |
| CS(=O)(=O)CC(=O)OO + C → CC(=O)OO + CS(C)(=O)=O | exchange of groups with methane | -11.8 | -21.4 |
| CS(=O)(=O)CC(=O)OO + ClCl → CS(=O)(=O)C(Cl)C(=O)OO + Cl | chlorination of a saturated carbon | -88.5 | -86.0 |